# Computed bonds broken and formed (isolated molecules, 298.15 K, bond dissociation enthalpies in kJ/mol, ±2 kJ/mol)

CN(C)CC(C)(C)C#N + chlorine, ClCl → CN(C)CC(C)(Cl)C#N + chloromethane, CCl; broken C-C in CN(C)CC(C)(C)C#N 329, Cl-Cl in chlorine, ClCl 242; formed C-Cl in CN(C)CC(C)(Cl)C#N 295, C-Cl in chloromethane, CCl 350; ΔH 571 - 645 = -74 kJ/mol

CS(=O)CCC1CC1 + hydrogen sulfide, S → CS(=O)CCS + cyclopropane, C1CC1; broken C-C in CS(=O)CCC1CC1 409, S-H in hydrogen sulfide, S 380; formed C-S in CS(=O)CCS 306, C-H in cyclopropane, C1CC1 455; ΔH 789 - 761 = 28 kJ/mol